# Reaction thermochemistry, calculated (gas phase, 298.15 K, ±0.4 to 0.9 kcal/mol)

reaction: type, reaction enthalpy (kcal/mol)
NCCC(N)O + chlorine (ClCl) → NCC(Cl)C(N)O + hydrogen chloride (Cl): chlorination of a saturated carbon, -29.0
NCCC(N)O + methane (C) → CCC(N)O + methylamine (CN): exchange of groups with methane, 7.8
NCCC(N)O + methane (C) → CCCN + NCO: exchange of groups with methane, 10.4
NCCC(N)O + chlorine (ClCl) → NC(O)CC(N)Cl + hydrogen chloride (Cl): chlorination of a saturated carbon, -34.7
NCCC(N)O → NCCC(N)=O + hydrogen ([H][H]): loss of hydrogen from the alcohol, 1.8
NCCC(N)O → NC=CCN + water (O): loss of water, 13.0
C=CC(N=C=O)C(=C)C + hydrogen bromide (Br) → C=C(C)C(N=C=O)C(C)Br: addition of hydrogen bromide to the C=C bond, -19.6
C=CC(N=C=O)C(=C)C + water (O) → C=CC(N=C=O)C(C)(C)O: addition of water to the C=C bond, -15.1
C=CC(N=C=O)C(=C)C + chlorine (ClCl) → C=CC(N=C=O)C(=C)CCl + hydrogen chloride (Cl): chlorination of a saturated carbon, -27.5
C=CC(N=C=O)C(=C)C + hydrogen chloride (Cl) → C=C(C)C(N=C=O)C(C)Cl: addition of hydrogen chloride to the C=C bond, -17.7
C=CC(N=C=O)C(=C)C + 1,3-butadiene (C=CC=C) → C=CC(N=C=O)C1(C)CC=CCC1: Diels-Alder reaction with 1,3-butadiene, -39.3
C=CC(N=C=O)C(=C)C + methane (C) → propene (C=CC) + C=CC(C)N=C=O: exchange of groups with methane, 4.6
C=CC(N=C=O)C(=C)C + hydrogen ([H][H]) → C=C(C)C(CC)N=C=O: hydrogenation of the C=C bond, -31.6
C=CC(N=C=O)C(=C)C + chlorine (ClCl) → C=CC(Cl)(N=C=O)C(=C)C + hydrogen chloride (Cl): chlorination of a saturated carbon, -28.3
COC(=O)CSSCC(F)(F)F + chlorine (ClCl) → COC(=O)CSSC(Cl)C(F)(F)F + hydrogen chloride (Cl): chlorination of a saturated carbon, -23.5
COC(=O)CSSCC(F)(F)F + hydrogen ([H][H]) → COC(=O)CS + FC(F)(F)CS: cleavage of the disulfide with hydrogen, -4.6
COC(=O)CSSCC(F)(F)F + methane (C) → CCSSCC(=O)OC + fluoroform (FC(F)F): exchange of groups with methane, 6.1
COC(=O)CSSCC(F)(F)F + water (O) → methanol (CO) + O=C(O)CSSCC(F)(F)F: hydrolysis of the C(=O)-O bond, 5.7
COC(=O)CSSCC(F)(F)F + chlorine (ClCl) → COC(=O)C(Cl)SSCC(F)(F)F + hydrogen chloride (Cl): chlorination of a saturated carbon, -23.0
COC(=O)CSSCC(F)(F)F + methane (C) → methyl acetate (COC(C)=O) + CSSCC(F)(F)F: exchange of groups with methane, 1.3
CCc1cccc2cc(OC)[nH]c12 + nitric acid (O[N+](=O)[O-]) → CCc1cc([N+](=O)[O-])cc2cc(OC)[nH]c12 + water (O): nitration of the aromatic ring with nitric acid, -33.4
CCc1cccc2cc(OC)[nH]c12 + chlorine (ClCl) → COc1cc2cccc(C(C)Cl)c2[nH]1 + hydrogen chloride (Cl): chlorination of a saturated carbon, -31.8
CCc1cccc2cc(OC)[nH]c12 + chlorine (ClCl) → CCc1cccc2cc(OCCl)[nH]c12 + hydrogen chloride (Cl): chlorination of a saturated carbon, -29.0
CCc1cccc2cc(OC)[nH]c12 + nitric acid (O[N+](=O)[O-]) → CCc1cccc2c([N+](=O)[O-])c(OC)[nH]c12 + water (O): nitration of the aromatic ring with nitric acid, -27.9
CCc1cccc2cc(OC)[nH]c12 + chlorine (ClCl) → CCc1c(Cl)ccc2cc(OC)[nH]c12 + hydrogen chloride (Cl): chlorination of the aromatic ring, -30.0
CCc1cccc2cc(OC)[nH]c12 + chlorine (ClCl) → CCc1ccc(Cl)c2cc(OC)[nH]c12 + hydrogen chloride (Cl): chlorination of the aromatic ring, -30.7
O=C(Cc1ccncc1)OCO + methane (C) → CCc1ccncc1 + O=COCO: exchange of groups with methane, 8.3
O=C(Cc1ccncc1)OCO + methane (C) → CC(=O)OCO + Cc1ccncc1: exchange of groups with methane, 0.4
O=C(Cc1ccncc1)OCO + chlorine (ClCl) → O=C(Cc1ccncc1Cl)OCO + hydrogen chloride (Cl): chlorination of the aromatic ring, -29.3
O=C(Cc1ccncc1)OCO + nitric acid (O[N+](=O)[O-]) → O=C(Cc1ccnc([N+](=O)[O-])c1)OCO + water (O): nitration of the aromatic ring with nitric acid, -28.3
O=C(Cc1ccncc1)OCO + nitric acid (O[N+](=O)[O-]) → O=C(Cc1ccncc1[N+](=O)[O-])OCO + water (O): nitration of the aromatic ring with nitric acid, -27.9
O=C(Cc1ccncc1)OCO + chlorine (ClCl) → O=C(Cc1ccncc1)OC(O)Cl + hydrogen chloride (Cl): chlorination of a saturated carbon, -29.7
O=C(Cc1ccncc1)OCO → O=COC(=O)Cc1ccncc1 + hydrogen ([H][H]): loss of hydrogen from the alcohol, 15.2
O=C(Cc1ccncc1)OCO + water (O) → O=C(O)Cc1ccncc1 + OCO: hydrolysis of the C(=O)-O bond, 3.7
CC(=O)c1cccc(C(=O)OCN)c1 + methanol (CO) → COC(C)(O)c1cccc(C(=O)OCN)c1: addition of methanol to the carbonyl group, -6.2
CC(=O)c1cccc(C(=O)OCN)c1 + hydrogen ([H][H]) → CC(O)c1cccc(C(=O)OCN)c1: hydrogenation of the C=O bond, -10.7
CC(=O)c1cccc(C(=O)OCN)c1 + nitric acid (O[N+](=O)[O-]) → CC(=O)c1cc(C(=O)OCN)cc([N+](=O)[O-])c1 + water (O): nitration of the aromatic ring with nitric acid, -28.4
CC(=O)c1cccc(C(=O)OCN)c1 + hydroxylamine (NO) → CC(=NO)c1cccc(C(=O)OCN)c1 + water (O): oxime formation, -8.6
CC(=O)c1cccc(C(=O)OCN)c1 + hydrogen cyanide (C#N) → CC(O)(C#N)c1cccc(C(=O)OCN)c1: addition of hydrogen cyanide to the carbonyl group, -5.3
CC(=O)c1cccc(C(=O)OCN)c1 + methylamine (CN) → CN=C(C)c1cccc(C(=O)OCN)c1 + water (O): imine formation with methylamine, 0.2
CC(=O)c1cccc(C(=O)OCN)c1 + nitric acid (O[N+](=O)[O-]) → CC(=O)c1cccc(C(=O)OCN)c1[N+](=O)[O-] + water (O): nitration of the aromatic ring with nitric acid, -18.0
CC(=O)c1cccc(C(=O)OCN)c1 + methane (C) → ethane (CC) + NCOC(=O)c1cccc(C=O)c1: exchange of groups with methane, 9.1
O=C(O)OCC1CC1 + hydrogen ([H][H]) → CC(C)COC(=O)O: opening of the three-membered ring with hydrogen, -37.9
O=C(O)OCC1CC1 + chlorine (ClCl) → O=C(O)OC(Cl)C1CC1 + hydrogen chloride (Cl): chlorination of a saturated carbon, -29.9
O=C(O)OCC1CC1 + water (O) → O=C(O)O + hydroxymethylcyclopropane (OCC1CC1): hydrolysis of the C(=O)-O bond, 4.2
O=C(O)OCC1CC1 + methanol (CO) → COC(=O)OCC1CC1 + water (O): esterification with methanol, -4.5
O=C(O)OCC1CC1 + chlorine (ClCl) → O=C(O)OCC1CC1Cl + hydrogen chloride (Cl): chlorination of a saturated carbon, -27.9
O=C(O)OCC1CC1 + methane (C) → methylcyclopropane (CC1CC1) + COC(=O)O: exchange of groups with methane, 5.8
O=C(O)OCC1CC1 + hydrogen ([H][H]) → CCCCOC(=O)O: opening of the three-membered ring with hydrogen, -36.2
O=C(O)OCC1CC1 + methylamine (CN) → CNC(=O)OCC1CC1 + water (O): condensation of the acid with methylamine, -8.7
FC(F)(F)Oc1snc2c1COCC2 + chlorine (ClCl) → FC(F)(F)Oc1snc2c1COC(Cl)C2 + hydrogen chloride (Cl): chlorination of a saturated carbon, -32.7
FC(F)(F)Oc1snc2c1COCC2 + chlorine (ClCl) → FC(F)(F)Oc1snc2c1COCC2Cl + hydrogen chloride (Cl): chlorination of a saturated carbon, -26.9
O=C1CC(F)CN1C(F)(F)F + chlorine (ClCl) → O=C1C(Cl)C(F)CN1C(F)(F)F + hydrogen chloride (Cl): chlorination of a saturated carbon, -24.4
O=C1CC(F)CN1C(F)(F)F + chlorine (ClCl) → O=C1CC(F)C(Cl)N1C(F)(F)F + hydrogen chloride (Cl): chlorination of a saturated carbon, -29.7
CCCC(COC)C(F)(F)F + chlorine (ClCl) → COCC(CCCCl)C(F)(F)F + hydrogen chloride (Cl): chlorination of a saturated carbon, -29.1
CCCC(COC)C(F)(F)F + methane (C) → CC(F)(F)F + CCCCCOC: exchange of groups with methane, 1.1
CCCC(COC)C(F)(F)F + methane (C) → ethane (CC) + CCC(COC)C(F)(F)F: exchange of groups with methane, 2.7
CCCC(COC)C(F)(F)F + chlorine (ClCl) → CCC(Cl)C(COC)C(F)(F)F + hydrogen chloride (Cl): chlorination of a saturated carbon, -28.7